# Bond dissociation enthalpies of C#CCCCCC[N+](=O)[O-] (calculated, gas phase, 298.15 K, ±0.5 kcal/mol)

bond	radicals formed	bond dissociation enthalpy (kcal/mol)
C-C	[C]#C + [CH2]CCCC[N+](=O)[O-]	125.6
C-C	C#C[CH2] + [CH2]CCC[N+](=O)[O-]	78.6
C-C	C#CC[CH2] + [CH2]CC[N+](=O)[O-]	90.6
C-C	C#CCC[CH2] + [CH2]C[N+](=O)[O-]	90.9
C-C	C#CCCC[CH2] + [CH2][N+](=O)[O-]	90.8
C-H	[C]#CCCCCC[N+](=O)[O-] + hydrogen atom ([H])	133.2
C-H	C#C[CH]CCCC[N+](=O)[O-] + hydrogen atom ([H])	88.5
C-H	C#CC[CH]CCC[N+](=O)[O-] + hydrogen atom ([H])	99.9
C-H	C#CCC[CH]CC[N+](=O)[O-] + hydrogen atom ([H])	99.6
C-H	C#CCCC[CH]C[N+](=O)[O-] + hydrogen atom ([H])	99.2
C-H	C#CCCCC[CH][N+](=O)[O-] + hydrogen atom ([H])	96.5
C-N	C#CCCCC[CH2] + O=[N+][O-]	62.3